Bond strengths of CC(=O)Oc1ccc(C#N)s1, computed (isolated molecules, 298.15 K, ±2 kJ/mol)

{"bond": "C-C", "radicals_formed": "methyl radical, [CH3] + N#Cc1ccc(O[C]=O)s1", "bond_dissociation_enthalpy_kj_per_mol": 396}
{"bond": "C-O", "radicals_formed": "acetyl radical, C[C]=O + N#Cc1ccc([O])s1", "bond_dissociation_enthalpy_kj_per_mol": 255}
{"bond": "C-O", "radicals_formed": "CC([O])=O + N#Cc1cc[c]s1", "bond_dissociation_enthalpy_kj_per_mol": 419}
{"bond": "C-C", "radicals_formed": "CC(=O)Oc1cc[c]s1 + [C]#N", "bond_dissociation_enthalpy_kj_per_mol": 574}
{"bond": "C-H", "radicals_formed": "[CH2]C(=O)Oc1ccc(C#N)s1 + hydrogen atom, [H]", "bond_dissociation_enthalpy_kj_per_mol": 411}
{"bond": "C-H", "radicals_formed": "CC(=O)Oc1[c]cc(C#N)s1 + hydrogen atom, [H]", "bond_dissociation_enthalpy_kj_per_mol": 489}
{"bond": "C-H", "radicals_formed": "CC(=O)Oc1c[c]c(C#N)s1 + hydrogen atom, [H]", "bond_dissociation_enthalpy_kj_per_mol": 489}